## Reaction thermochemistry, computed (gas phase, 298.15 K, ±0.02 to 0.05 eV)

reaction: type | reaction enthalpy (eV) | Gibbs energy of reaction (eV)
- C=COB(O)C(O)Cc1cncnn1 = C=COB(O)C=Cc1cncnn1 + O (water): loss of water | 0.363 | -0.185
- C=COB(O)C(O)Cc1cncnn1 + Cl (hydrogen chloride) = OB(OCCCl)C(O)Cc1cncnn1: addition of hydrogen chloride to the C=C bond | -0.301 | 0.134
- COc1ccc(C(CCC(=O)O)(OC)OC)cc1 + ClCl (chlorine) = COc1ccc(C(CCC(=O)O)(OC)OC)c(Cl)c1 + Cl (hydrogen chloride): chlorination of the aromatic ring | -1.056 | -1.004
- COc1ccc(C(CCC(=O)O)(OC)OC)cc1 + O[N+](=O)[O-] (nitric acid) = COc1ccc(C(CCC(=O)O)(OC)OC)cc1[N+](=O)[O-] + O (water): nitration of the aromatic ring with nitric acid | -1.073 | -0.995
- CC(=O)c1cnc([N+](=O)[O-])nc1 + C (methane) = CC (ethane) + O=Cc1cnc([N+](=O)[O-])nc1: exchange of groups with methane | 0.444 | 0.410
- CC(=O)c1cnc([N+](=O)[O-])nc1 + ClCl (chlorine) = CC(=O)c1cnc([N+](=O)[O-])nc1Cl + Cl (hydrogen chloride): chlorination of the aromatic ring | -1.141 | -1.105
- Cc1ccc(-c2ccc([N+](=O)[O-])cc2)s1 + O[N+](=O)[O-] (nitric acid) = Cc1sc(-c2ccc([N+](=O)[O-])cc2)cc1[N+](=O)[O-] + O (water): nitration of the aromatic ring with nitric acid | -1.241 | -1.156
- Cc1ccc(-c2ccc([N+](=O)[O-])cc2)s1 + 3 [H][H] (hydrogen) = Cc1ccc(-c2ccc(N)cc2)s1 + 2 O (water): reduction of the nitro group with hydrogen | -4.720 | -4.585
- NC1CC(C(=O)O)CCC1=O + CN (methylamine) = CN=C1CCC(C(=O)O)CC1N + O (water): imine formation with methylamine | -0.024 | 0.021
- NC1CC(C(=O)O)CCC1=O + CN (methylamine) = CNC(=O)C1CCC(=O)C(N)C1 + O (water): condensation of the acid with methylamine | -0.291 | -0.276
- C=NCC(C)=O + CO (methanol) = C=NCC(C)(O)OC: addition of methanol to the carbonyl group | -0.510 | 0.086
- C=NCC(C)=O + ClCl (chlorine) = C=NC(Cl)C(C)=O + Cl (hydrogen chloride): chlorination of a saturated carbon | -1.309 | -1.274
- CP(C)c1nc(N)c(N)[nH]1 + ClCl (chlorine) = CP(CCl)c1nc(N)c(N)[nH]1 + Cl (hydrogen chloride): chlorination of a saturated carbon | -1.142 | -1.121
- CC(=O)C(C)(C)CCl + C (methane) = CC(C)(C)CCl + CC=O (acetaldehyde): exchange of groups with methane | 0.307 | 0.216
- CC(=O)C(C)(C)CCl + CO (methanol) = COC(C)(O)C(C)(C)CCl: addition of methanol to the carbonyl group | -0.378 | 0.234
- CC(=O)Nc1ncc(C(=O)O)cn1 + C (methane) = CC(=O)Nc1ncc(C)cn1 + O=CO (formic acid): exchange of groups with methane | 0.396 | 0.271
- CC(=O)Nc1ncc(C(=O)O)cn1 + O[N+](=O)[O-] (nitric acid) = CC(=O)Nc1ncc(C(=O)O)c([N+](=O)[O-])n1 + O (water): nitration of the aromatic ring with nitric acid | -0.924 | -0.858
- C1CNCCC2CC2C1 + ClCl (chlorine) = ClC12CCCNCCC1C2 + Cl (hydrogen chloride): chlorination of a saturated carbon | -1.387 | -1.357
- C1CNCCC2CC2C1 + ClCl (chlorine) = ClC1CC2CC2CCCN1 + Cl (hydrogen chloride): chlorination of a saturated carbon | -1.396 | -1.374
- CON1CCC(C2CC2)C1 + [H][H] (hydrogen) = CON1CCC(C(C)C)C1: opening of the three-membered ring with hydrogen | -1.624 | -1.279
- CON1CCC(C2CC2)C1 + ClCl (chlorine) = CON1CCC(Cl)(C2CC2)C1 + Cl (hydrogen chloride): chlorination of a saturated carbon | -1.394 | -1.346